Calculated conformers (isolated molecules, atoms numbered as in the SMILES, hydrogens last, ±0.004 eV)

**CSc1[nH]nnc1C(=O)Nc1nccnn1**

| conformer | shape | relative energy (eV) |
| --- | --- | --- |
| 1 | C1-S2-C3-N4 126°; N6-C7-C8-O9 -178°; C7-C8-N10-C11 -179°; C8-N10-C11-N12 0° | 0.000 |
| 2 | C1-S2-C3-N4 -127°; N6-C7-C8-O9 179°; C7-C8-N10-C11 179°; C8-N10-C11-N12 170° | 0.037 |
| 3 | C1-S2-C3-N4 111°; N6-C7-C8-O9 -142°; C7-C8-N10-C11 26°; C8-N10-C11-N12 20° | 0.148 |

**CSc1c(B(O)O)ccc(C)c1/N=C/n1ncc(Cl)n1**

| conformer | shape | relative energy (eV) |
| --- | --- | --- |
| 1 | C1-S2-C3-C4 112°; C3-C4-B5-O6 177°; C4-B5-O6-H24 179°; C4-B5-O7-H25 2°; C10-C12-N13-C14 114° | 0.000 |
| 2 | C1-S2-C3-C4 -112°; C3-C4-B5-O6 -178°; C4-B5-O6-H24 -180°; C4-B5-O7-H25 -2°; C10-C12-N13-C14 -114° | 0.011 |
| 3 | C1-S2-C3-C4 71°; C3-C4-B5-O6 28°; C4-B5-O6-H24 -6°; C4-B5-O7-H25 6°; C10-C12-N13-C14 -120° | 0.243 |